Conformers, calculated (gas phase, atoms numbered as in the SMILES, hydrogens last, ±0.004 eV):

**N#CC[C@H]1C=C[C@@H](Cl)C=C1**

{"conformer": "1", "shape": "C2-C3-C4-C5 174°", "relative_energy_ev": 0.000}
{"conformer": "2", "shape": "C2-C3-C4-C5 -63°", "relative_energy_ev": 0.061}

**N#CC[C@H]1C=C[C@@H](N)C=C1**

{"conformer": "1", "shape": "C2-C3-C4-C5 -63°; C6-C7-N8-H17 68°", "relative_energy_ev": 0.000}
{"conformer": "2", "shape": "C2-C3-C4-C5 176°; C6-C7-N8-H17 -173°", "relative_energy_ev": 0.040}
{"conformer": "3", "shape": "C2-C3-C4-C5 60°; C6-C7-N8-H17 -174°", "relative_energy_ev": 0.047}
{"conformer": "4", "shape": "C2-C3-C4-C5 175°; C6-C7-N8-H17 -61°", "relative_energy_ev": 0.127}
{"conformer": "5", "shape": "C2-C3-C4-C5 -63°; C6-C7-N8-H17 -60°", "relative_energy_ev": 0.200}

**N#CC[C@H]1C=C[C@@H](O)C=C1**

{"conformer": "1", "shape": "C2-C3-C4-C5 -62°; C6-C7-O8-H17 63°", "relative_energy_ev": 0.000}
{"conformer": "2", "shape": "C2-C3-C4-C5 60°; C6-C7-O8-H17 61°", "relative_energy_ev": 0.074}
{"conformer": "3", "shape": "C2-C3-C4-C5 62°; C6-C7-O8-H17 -167°", "relative_energy_ev": 0.148}

**N#CC[C@H]1C=C[C@@H]([SiH3])C=C1**

{"conformer": "1", "shape": "C2-C3-C4-C5 176°", "relative_energy_ev": 0.000}
{"conformer": "2", "shape": "C2-C3-C4-C5 -63°", "relative_energy_ev": 0.034}